# Calculated conformers (isolated molecules, atoms numbered as in the SMILES, hydrogens last, ±0.4 kJ/mol)

## C=C[C@H]1CCC[C@@H](N)O1

| conformer | shape | relative energy (kJ/mol) |
| --- | --- | --- |
| 1 | C1-C2-C3-C4 -120°; C6-C7-N8-H21 61°; C2 on C3 equatorial; N8 on C7 equatorial | 0.00 |
| 2 | C1-C2-C3-C4 113°; C6-C7-N8-H21 178°; C2 on C3 equatorial; N8 on C7 equatorial | 1.34 |
| 3 | C1-C2-C3-C4 -119°; C6-C7-N8-H21 -175°; C2 on C3 equatorial; N8 on C7 equatorial | 14.92 |
| 4 | C1-C2-C3-C4 111°; C6-C7-N8-H21 -176°; C2 on C3 equatorial; N8 on C7 equatorial | 16.43 |
| 5 | C1-C2-C3-C4 -124°; C6-C7-N8-H21 -70°; C2 on C3 equatorial; N8 on C7 equatorial | 17.96 |

## CN(C)c1ccc2nc(S(C)(=O)=O)[nH]c2c1

| conformer | shape | relative energy (kJ/mol) |
| --- | --- | --- |
| 1 | C1-N2-C4-C5 -24°; N8-C9-S10-C11 50° | 0.00 |
| 2 | C1-N2-C4-C5 -49°; N8-C9-S10-C11 -50° | 0.03 |
| 3 | C1-N2-C4-C5 -50°; N8-C9-S10-C11 54° | 0.11 |
| 4 | C1-N2-C4-C5 -34°; N8-C9-S10-C11 -54° | 0.21 |

## COc1ccc([C@H](C=O)/C=C\C(C)(C)C)cc1

| conformer | shape | relative energy (kJ/mol) |
| --- | --- | --- |
| 1 | C1-O2-C3-C4 -179°; C5-C6-C7-C8 -90°; C6-C7-C8-O9 -121°; C6-C7-C10-C11 -71°; C10-C11-C12-C13 -148° | 0.00 |
| 2 | C1-O2-C3-C4 -180°; C5-C6-C7-C8 -83°; C6-C7-C8-O9 -124°; C6-C7-C10-C11 -73°; C10-C11-C12-C13 -21° | 0.08 |
| 3 | C1-O2-C3-C4 0°; C5-C6-C7-C8 -71°; C6-C7-C8-O9 106°; C6-C7-C10-C11 -84°; C10-C11-C12-C13 -132° | 1.50 |
| 4 | C1-O2-C3-C4 2°; C5-C6-C7-C8 -83°; C6-C7-C8-O9 -120°; C6-C7-C10-C11 -93°; C10-C11-C12-C13 168° | 3.08 |
| 5 | C1-O2-C3-C4 -1°; C5-C6-C7-C8 53°; C6-C7-C8-O9 -116°; C6-C7-C10-C11 -124°; C10-C11-C12-C13 -178° | 3.21 |

## CC(=O)NCCCCCC1CC1

| conformer | shape | relative energy (kJ/mol) |
| --- | --- | --- |
| 1 | C1-C2-N4-C5 177°; C2-N4-C5-C6 -82°; N4-C5-C6-C7 172°; C5-C6-C7-C8 -58°; C6-C7-C8-C9 -54° | 0.00 |
| 2 | C1-C2-N4-C5 175°; C2-N4-C5-C6 -81°; N4-C5-C6-C7 179°; C5-C6-C7-C8 -180°; C6-C7-C8-C9 -179° | 1.64 |
| 3 | C1-C2-N4-C5 178°; C2-N4-C5-C6 -81°; N4-C5-C6-C7 -63°; C5-C6-C7-C8 -179°; C6-C7-C8-C9 -179° | 1.87 |
| 4 | C1-C2-N4-C5 179°; C2-N4-C5-C6 -85°; N4-C5-C6-C7 178°; C5-C6-C7-C8 179°; C6-C7-C8-C9 -177° | 3.35 |
| 5 | C1-C2-N4-C5 176°; C2-N4-C5-C6 -77°; N4-C5-C6-C7 -55°; C5-C6-C7-C8 -61°; C6-C7-C8-C9 -177° | 3.63 |

## FC(F)(F)[C@]12CCCCCN[C@@H]1CCCNC2

| conformer | shape | relative energy (kJ/mol) |
| --- | --- | --- |
| 1 | F1-C2-C5-C6 -177° | 0.00 |
| 2 | F1-C2-C5-C6 -173° | 5.15 |
| 3 | F1-C2-C5-C6 -58° | 5.20 |
| 4 | F1-C2-C5-C6 64° | 10.71 |
| 5 | F1-C2-C5-C6 163° | 15.23 |

## CC(=O)O/C=N/N

| conformer | shape | relative energy (kJ/mol) |
| --- | --- | --- |
| 1 | C1-C2-O4-C5 -178°; C2-O4-C5-N6 -173°; C5-N6-N7-H12 -153° | 0.00 |
| 2 | C1-C2-O4-C5 25°; C2-O4-C5-N6 39°; C5-N6-N7-H12 -32° | 22.43 |